Calculated conformers (isolated molecules, atoms numbered as in the SMILES, hydrogens last, from a machine-learned potential, ±0.4 kJ/mol)

**N#Cc1cc(S(=O)(=O)C/C=N\O)c(C=O)nn1**

conformer: shape | ΔE (kJ/mol)
1: C4-C5-S6-O7 4°; C5-S6-C9-C10 62°; S6-C9-C10-N11 -98°; C10-N11-O12-H22 -176°; C5-C13-C14-O15 -20° | 0.00
2: C4-C5-S6-O7 -133°; C5-S6-C9-C10 -6°; S6-C9-C10-N11 -74°; C10-N11-O12-H22 -175°; C5-C13-C14-O15 22° | 9.57
3: C4-C5-S6-O7 -134°; C5-S6-C9-C10 -178°; S6-C9-C10-N11 114°; C10-N11-O12-H22 -179°; C5-C13-C14-O15 25° | 12.92
4: C4-C5-S6-O7 134°; C5-S6-C9-C10 -176°; S6-C9-C10-N11 -118°; C10-N11-O12-H22 179°; C5-C13-C14-O15 -25° | 12.92
5: C4-C5-S6-O7 -146°; C5-S6-C9-C10 41°; S6-C9-C10-N11 -93°; C10-N11-O12-H22 -175°; C5-C13-C14-O15 27° | 15.20

**N#Cc1cc(S(=O)(=O)COC(F)(F)F)ncc1C(F)(F)F**

1: C4-C5-S6-O7 -14°; C5-S6-C9-O10 61°; S6-C9-O10-C11 -156°; C9-O10-C11-F12 63°; C16-C17-C18-F19 -121° | 0.00
2: C4-C5-S6-O7 17°; C5-S6-C9-O10 -62°; S6-C9-O10-C11 157°; C9-O10-C11-F12 -64°; C16-C17-C18-F19 -120° | 0.03
3: C4-C5-S6-O7 115°; C5-S6-C9-O10 86°; S6-C9-O10-C11 -95°; C9-O10-C11-F12 -54°; C16-C17-C18-F19 0° | 1.44
4: C4-C5-S6-O7 -119°; C5-S6-C9-O10 -52°; S6-C9-O10-C11 -83°; C9-O10-C11-F12 -27°; C16-C17-C18-F19 1° | 4.96

**N#Cc1cc(S(N)(=O)=O)[nH]n1**

1: C4-C5-S6-N7 -78°; C5-S6-N7-H13 117° | 0.00
2: C4-C5-S6-N7 -77°; C5-S6-N7-H13 71° | 0.25
3: C4-C5-S6-N7 180°; C5-S6-N7-H13 -116° | 7.16

**N#Cc1cc(S(N)(=O)=O)ccn1**

1: C4-C5-S6-N7 -85°; C5-S6-N7-H14 -114° | 0.00
2: C4-C5-S6-N7 -88°; C5-S6-N7-H14 70° | 1.68

**N#Cc1cc(S[C@H]2CN[C@H]2NS(=O)(=O)C2CCOCC2)no1**

1: C4-C5-S6-C7 179°; C5-S6-C7-C8 73°; N9-C10-N11-S12 -176°; C10-N11-S12-O13 -140°; N11-S12-C15-C16 -175°; S12 on C15 equatorial | 0.00
2: C4-C5-S6-C7 -25°; C5-S6-C7-C8 -169°; N9-C10-N11-S12 -147°; C10-N11-S12-O13 -143°; N11-S12-C15-C16 -175°; S12 on C15 equatorial | 7.64
3: C4-C5-S6-C7 -168°; C5-S6-C7-C8 -172°; N9-C10-N11-S12 -56°; C10-N11-S12-O13 56°; N11-S12-C15-C16 -161°; S12 on C15 equatorial; hydrogen bond N9-H···O13 2.12 Å | 9.51
4: C4-C5-S6-C7 -167°; C5-S6-C7-C8 -173°; N9-C10-N11-S12 -61°; C10-N11-S12-O13 58°; N11-S12-C15-C16 81°; S12 on C15 equatorial; hydrogen bond N9-H···O13 2.16 Å | 9.52
5: C4-C5-S6-C7 69°; C5-S6-C7-C8 72°; N9-C10-N11-S12 -177°; C10-N11-S12-O13 -138°; N11-S12-C15-C16 64°; S12 on C15 equatorial | 11.53

**N#Cc1cc(S[C@H]2CN[C@@H]2NS(=O)(=O)C2CCOCC2)no1**

1: C4-C5-S6-C7 178°; C5-S6-C7-C8 79°; N9-C10-N11-S12 93°; C10-N11-S12-O13 -11°; N11-S12-C15-C16 -176°; S12 on C15 equatorial | 0.00
2: C4-C5-S6-C7 -168°; C5-S6-C7-C8 -61°; N9-C10-N11-S12 162°; C10-N11-S12-O13 141°; N11-S12-C15-C16 -177°; S12 on C15 equatorial | 3.31
3: C4-C5-S6-C7 177°; C5-S6-C7-C8 80°; N9-C10-N11-S12 98°; C10-N11-S12-O13 -136°; N11-S12-C15-C16 -60°; S12 on C15 axial | 5.83
4: C4-C5-S6-C7 -178°; C5-S6-C7-C8 -55°; N9-C10-N11-S12 63°; C10-N11-S12-O13 146°; N11-S12-C15-C16 -65°; S12 on C15 equatorial | 9.17
5: C4-C5-S6-C7 -173°; C5-S6-C7-C8 -165°; N9-C10-N11-S12 -55°; C10-N11-S12-O13 -126°; N11-S12-C15-C16 175°; S12 on C15 equatorial | 9.31